Computed electron affinities of radicals (isolated molecules, 298.15 K, ±0.5 kcal/mol):

radical	anion	electron affinity (kcal/mol)
C=CC1CCCC[C]1C(=O)O	C=CC1CCCC[C-]1C(=O)O	39.2
CSC1=Nc2ccc(Cl)cc2[N]1	CSc1nc2ccc(Cl)cc2[n-]1	75.1
C=CC1CCCCC1C([O])=O	C=CC1CCCCC1C(=O)[O-]	80.1